**Computed conformers (gas phase, atoms numbered as in the SMILES, hydrogens last, ±0.1 kcal/mol)**

ON[C@H]1N[C@H](Cl)CCS1

| conformer | shape | energy above the lowest (kcal/mol) |
| --- | --- | --- |
| 1 | H10-O1-N2-C3 -120°; O1-N2-C3-N4 177°; N2 on C3 equatorial; Cl6 on C5 axial | 0.00 |
| 2 | H10-O1-N2-C3 -132°; O1-N2-C3-N4 70°; N2 on C3 equatorial; Cl6 on C5 axial | 1.37 |
| 3 | H10-O1-N2-C3 52°; O1-N2-C3-N4 172°; N2 on C3 equatorial; Cl6 on C5 axial | 1.50 |
| 4 | H10-O1-N2-C3 105°; O1-N2-C3-N4 162°; N2 on C3 axial; Cl6 on C5 equatorial | 2.28 |
| 5 | H10-O1-N2-C3 -103°; O1-N2-C3-N4 81°; N2 on C3 equatorial; Cl6 on C5 axial | 3.46 |

ON[C@H]1N[C@@H](Cl)CCS1

| conformer | shape | energy above the lowest (kcal/mol) |
| --- | --- | --- |
| 1 | H10-O1-N2-C3 -111°; O1-N2-C3-N4 59°; N2 on C3 axial; Cl6 on C5 axial | 0.00 |
| 2 | H10-O1-N2-C3 118°; O1-N2-C3-N4 162°; N2 on C3 equatorial; Cl6 on C5 equatorial | 4.73 |
| 3 | H10-O1-N2-C3 121°; O1-N2-C3-N4 -62°; N2 on C3 equatorial; Cl6 on C5 equatorial | 5.43 |
| 4 | H10-O1-N2-C3 -43°; O1-N2-C3-N4 57°; N2 on C3 equatorial; Cl6 on C5 equatorial; hydrogen bond O1-H···N4 2.19 Å | 5.64 |
| 5 | H10-O1-N2-C3 -123°; O1-N2-C3-N4 -180°; N2 on C3 equatorial; Cl6 on C5 equatorial | 6.48 |

COCCC#C[N+](=O)[O-]

| conformer | shape | energy above the lowest (kcal/mol) |
| --- | --- | --- |
| 1 | C1-O2-C3-C4 -179°; O2-C3-C4-C5 -180° | 0.00 |
| 2 | C1-O2-C3-C4 -176°; O2-C3-C4-C5 65° | 0.31 |
| 3 | C1-O2-C3-C4 80°; O2-C3-C4-C5 178° | 1.36 |
| 4 | C1-O2-C3-C4 -70°; O2-C3-C4-C5 -56° | 1.65 |

N#CCc1cc(OC(F)(F)F)on1

| conformer | shape | energy above the lowest (kcal/mol) |
| --- | --- | --- |
| 1 | C2-C3-C4-C5 -46°; C5-C6-O7-C8 -6°; C6-O7-C8-F9 61° | 0.00 |
| 2 | C2-C3-C4-C5 43°; C5-C6-O7-C8 -172°; C6-O7-C8-F9 176° | 1.34 |

CC(C)(C)C1CCOCC1

| conformer | shape | energy above the lowest (kcal/mol) |
| --- | --- | --- |
| 1 | C1-C2-C5-C6 -177°; C2 on C5 equatorial | 0.00 |
| 2 | C1-C2-C5-C6 176° | 5.26 |
| 3 | C1-C2-C5-C6 -180°; C2 on C5 axial | 5.44 |

O=C(O)C(=O)C(=O)[SiH3]

| conformer | shape | energy above the lowest (kcal/mol) |
| --- | --- | --- |
| 1 | O1-C2-O3-H9 -1°; O1-C2-C4-O5 -100°; C2-C4-C6-O7 12° | 0.00 |
| 2 | O1-C2-O3-H9 -180°; O1-C2-C4-O5 179°; C2-C4-C6-O7 -143°; hydrogen bond O3-H···O5 2.10 Å | 0.03 |
| 3 | O1-C2-O3-H9 -180°; O1-C2-C4-O5 0°; C2-C4-C6-O7 0°; hydrogen bond O3-H···O7 1.79 Å | 0.24 |
| 4 | O1-C2-O3-H9 0°; O1-C2-C4-O5 163°; C2-C4-C6-O7 -96° | 2.55 |